Conformers, calculated (isolated molecules, atoms numbered as in the SMILES, hydrogens last, machine-learned potential, ±0.1 kcal/mol)

COc1ccc([C@@H](C#N)Cc2ccncc2)cc1

conformer,shape,energy above the lowest (kcal/mol)
1,C1-O2-C3-C4 -1°; C5-C6-C7-C8 -27°; C6-C7-C10-C11 -59°; C7-C10-C11-C12 92°,0.00
2,C1-O2-C3-C4 1°; C5-C6-C7-C8 141°; C6-C7-C10-C11 61°; C7-C10-C11-C12 -95°,0.23
3,C1-O2-C3-C4 1°; C5-C6-C7-C8 154°; C6-C7-C10-C11 -58°; C7-C10-C11-C12 91°,0.40
4,C1-O2-C3-C4 0°; C5-C6-C7-C8 153°; C6-C7-C10-C11 -60°; C7-C10-C11-C12 91°,0.40

C=CC/C(O)=C/C(=C)C

conformer,shape,energy above the lowest (kcal/mol)
1,C1-C2-C3-C4 117°; C2-C3-C4-O5 169°; C3-C4-O5-H15 174°; C4-C6-C7-C8 -44°,0.00
2,C1-C2-C3-C4 124°; C2-C3-C4-O5 64°; C3-C4-O5-H15 -174°; C4-C6-C7-C8 43°,0.16
3,C1-C2-C3-C4 121°; C2-C3-C4-O5 63°; C3-C4-O5-H15 177°; C4-C6-C7-C8 -44°,0.20
4,C1-C2-C3-C4 -116°; C2-C3-C4-O5 70°; C3-C4-O5-H15 -174°; C4-C6-C7-C8 43°,0.53
5,C1-C2-C3-C4 109°; C2-C3-C4-O5 -55°; C3-C4-O5-H15 17°; C4-C6-C7-C8 -180°,0.56

CCOC[C@@H](C)c1cnsn1

conformer,shape,energy above the lowest (kcal/mol)
1,C1-C2-O3-C4 -180°; C2-O3-C4-C5 174°; O3-C4-C5-C6 176°; C4-C5-C7-C8 96°,0.00
2,C1-C2-O3-C4 179°; C2-O3-C4-C5 -177°; O3-C4-C5-C6 -59°; C4-C5-C7-C8 -64°,0.24
3,C1-C2-O3-C4 -178°; C2-O3-C4-C5 -178°; O3-C4-C5-C6 64°; C4-C5-C7-C8 126°,0.59
4,C1-C2-O3-C4 -78°; C2-O3-C4-C5 177°; O3-C4-C5-C6 173°; C4-C5-C7-C8 75°,1.16
5,C1-C2-O3-C4 71°; C2-O3-C4-C5 168°; O3-C4-C5-C6 174°; C4-C5-C7-C8 85°,1.16

C[C@@H](CCC(N)=O)C(=O)O

conformer,shape,energy above the lowest (kcal/mol)
1,C1-C2-C3-C4 -177°; C2-C3-C4-C5 63°; C3-C4-C5-N6 -103°; C4-C5-N6-H19 17°; C1-C2-C8-O9 146°; hydrogen bond N6-H···O9 2.15 Å,0.00
2,C1-C2-C3-C4 179°; C2-C3-C4-C5 58°; C3-C4-C5-N6 105°; C4-C5-N6-H19 5°; C1-C2-C8-O9 -29°; hydrogen bond O10-H···O7 1.76 Å,0.05
3,C1-C2-C3-C4 -175°; C2-C3-C4-C5 172°; C3-C4-C5-N6 138°; C4-C5-N6-H19 -10°; C1-C2-C8-O9 -104°,1.99
4,C1-C2-C3-C4 -178°; C2-C3-C4-C5 -81°; C3-C4-C5-N6 156°; C4-C5-N6-H19 -171°; C1-C2-C8-O9 148°,2.11
5,C1-C2-C3-C4 66°; C2-C3-C4-C5 80°; C3-C4-C5-N6 -155°; C4-C5-N6-H19 172°; C1-C2-C8-O9 -36°,2.23

CS(=O)(=O)c1cc(CN)ccn1

conformer,shape,energy above the lowest (kcal/mol)
1,C1-S2-C5-C6 -133°; C6-C7-C8-N9 -154°; C7-C8-N9-H19 -170°,0.00
2,C1-S2-C5-C6 -137°; C6-C7-C8-N9 155°; C7-C8-N9-H19 -73°,0.02
3,C1-S2-C5-C6 -140°; C6-C7-C8-N9 25°; C7-C8-N9-H19 -169°,0.63
4,C1-S2-C5-C6 136°; C6-C7-C8-N9 57°; C7-C8-N9-H19 54°,0.88
5,C1-S2-C5-C6 -136°; C6-C7-C8-N9 85°; C7-C8-N9-H19 -60°,0.91

CN[C@@H]1C[C@@H](B(O)O)C[C@H]2CC[C@@H](P(C)C)C[C@]21OC(=O)C1CC1

conformer,shape,energy above the lowest (kcal/mol)
1,C1-N2-C3-C4 -90°; C4-C5-B6-O7 23°; C5-B6-O7-H33 178°; C5-B6-O8-H34 4°; C12-C13-P14-C15 79°; N2 on C3 axial; B6 on C5 equatorial; C11 on C10 equatorial; C17 on C18 axial; O19 on C18 equatorial; C9 on C10 axial; P14 on C13 equatorial; O19 on C18 axial; C3 on C18 equatorial; hydrogen bond N2-H···O21 2.03 Å,0.00
2,C1-N2-C3-C4 -56°; C4-C5-B6-O7 2°; C5-B6-O7-H33 0°; C5-B6-O8-H34 0°; C12-C13-P14-C15 -167°; N2 on C3 axial; B6 on C5 equatorial; C11 on C10 equatorial; C17 on C18 axial; O19 on C18 equatorial; C9 on C10 axial; P14 on C13 equatorial; O19 on C18 axial; C3 on C18 equatorial,2.62
3,C1-N2-C3-C4 39°; C4-C5-B6-O7 79°; C5-B6-O7-H33 -177°; C5-B6-O8-H34 177°; C12-C13-P14-C15 82°; N2 on C3 axial; B6 on C5 equatorial; C11 on C10 equatorial; C17 on C18 axial; O19 on C18 equatorial; C9 on C10 axial; P14 on C13 equatorial; O19 on C18 axial; C3 on C18 equatorial,4.85
4,C1-N2-C3-C4 -65°; C4-C5-B6-O7 -83°; C5-B6-O7-H33 177°; C5-B6-O8-H34 -177°; C12-C13-P14-C15 -180°,7.35